A distorted molecule, calculated positions (Å) and forces (eV/Å, ±0.009). Atoms in the order of the SMILES, hydrogens last

## CP(C)/C=C\C(=O)OCc1ccc([N+](=O)[O-])cc1

Energy above the relaxed shape: 8.862 eV

atom x y z Fx Fy Fz
C1 4.285 2.896 1.415 -0.662 -1.105 -0.130
P2 2.457 2.361 1.326 3.309 -1.851 10.456
C3 2.736 0.499 1.574 -1.109 -1.238 0.856
C4 2.050 2.585 -0.160 3.713 1.940 -3.650
C5 1.023 2.450 -0.816 -9.815 -4.375 -4.760
C6 -0.224 1.518 -0.205 2.805 7.016 -10.145
O7 -0.232 1.310 0.874 0.063 -4.091 11.960
O8 -1.286 1.702 -0.959 -3.320 -1.193 -1.143
C9 -2.570 1.037 -0.428 13.138 -6.185 10.112
C10 -2.272 -0.555 -0.517 -3.806 9.913 -7.578
C11 -2.545 -1.146 -1.687 -3.583 0.987 -4.617
C12 -2.717 -2.501 -1.803 3.443 0.988 1.563
C13 -2.075 -3.138 -0.762 -0.773 -2.151 3.480
N14 -2.077 -4.681 -0.920 3.057 3.183 10.343
O15 -2.362 -5.091 -1.922 -1.827 -3.740 -6.689
O16 -1.752 -5.338 0.187 -0.932 1.450 -3.454
C17 -1.801 -2.565 0.556 -0.148 -3.753 -3.107
C18 -1.976 -1.183 0.477 4.289 -5.806 14.150
H19 4.365 4.021 1.396 0.285 -1.435 -0.471
H20 4.785 2.224 0.660 -0.009 1.527 0.194
H21 4.698 2.499 2.362 -0.445 0.509 -0.179
H22 3.244 0.065 2.587 -1.189 1.528 -2.505
H23 3.262 0.175 0.677 0.587 -0.222 0.207
H24 1.713 -0.008 1.435 1.408 0.798 0.615
H25 2.729 3.185 -0.658 1.637 1.456 -0.961
H26 0.729 2.763 -1.819 0.736 0.329 0.312
H27 -2.669 1.210 0.763 0.159 0.177 -2.966
H28 -3.232 1.332 -0.921 -9.993 4.480 -7.607
H29 -3.007 -0.532 -2.545 1.215 -0.698 1.304
H30 -2.605 -2.962 -2.712 -1.070 -1.107 -2.224
H31 -1.515 -3.404 1.354 -0.560 2.693 -1.496
H32 -1.754 -0.728 1.513 -0.604 -0.027 -1.866